Reaction energies, calculated (isolated molecules, 298.15 K, ±0.4 to 1 kcal/mol)

| reaction | type | ΔH (kcal/mol) | Gibbs energy of reaction (kcal/mol) |
| --- | --- | --- | --- |
| NCC(O)CC=O + chlorine (ClCl) = NCC(O)(Cl)CC=O + hydrogen chloride (Cl) | chlorination of a saturated carbon | -34.7 | -34.2 |
| NCC(O)CC=O + water (O) = NCC(O)CC(O)O | hydration of the carbonyl group | -10.0 | 2.6 |
| NCC([SiH3])Cc1ccncc1 + chlorine (ClCl) = NCC([SiH3])Cc1ccncc1Cl + hydrogen chloride (Cl) | chlorination of the aromatic ring | -29.7 | -29.0 |
| NCC([SiH3])Cc1ccncc1 + chlorine (ClCl) = NC(Cl)C([SiH3])Cc1ccncc1 + hydrogen chloride (Cl) | chlorination of a saturated carbon | -36.6 | -35.6 |
| NCCC(CN)c1ccc([N+](=O)[O-])cc1 + chlorine (ClCl) = NCCC(Cl)(CN)c1ccc([N+](=O)[O-])cc1 + hydrogen chloride (Cl) | chlorination of a saturated carbon | -29.5 | -28.4 |
| NCCC(CN)c1ccc([N+](=O)[O-])cc1 + chlorine (ClCl) = NCCC(CN)c1ccc([N+](=O)[O-])cc1Cl + hydrogen chloride (Cl) | chlorination of the aromatic ring | -27.4 | -26.8 |
| NCCCc1ccco1 + chlorine (ClCl) = NCCCc1cc(Cl)co1 + hydrogen chloride (Cl) | chlorination of the aromatic ring | -26.8 | -26.3 |
| NCCCc1ccco1 + nitric acid (O[N+](=O)[O-]) = NCCCc1cc([N+](=O)[O-])co1 + water (O) | nitration of the aromatic ring with nitric acid | -28.6 | -27.2 |
| C#CC(C)CO = C#CC(C)C=O + hydrogen ([H][H]) | loss of hydrogen from the alcohol | 19.3 | 10.3 |
| C#CC(C)CO + chlorine (ClCl) = C#CC(C)C(O)Cl + hydrogen chloride (Cl) | chlorination of a saturated carbon | -33.2 | -32.4 |
| C#CC(CO)Cc1ccc(C(F)(F)F)cc1 + chlorine (ClCl) = C#CC(CO)Cc1ccc(C(F)(F)F)cc1Cl + hydrogen chloride (Cl) | chlorination of the aromatic ring | -28.9 | -28.1 |
| C#CC(CO)Cc1ccc(C(F)(F)F)cc1 + nitric acid (O[N+](=O)[O-]) = C#CC(CO)Cc1ccc(C(F)(F)F)c([N+](=O)[O-])c1 + water (O) | nitration of the aromatic ring with nitric acid | -22.3 | -20.4 |
| C#CC(CO)Cc1ccc(C)cc1 + chlorine (ClCl) = C#CC(Cc1ccc(C)cc1)C(O)Cl + hydrogen chloride (Cl) | chlorination of a saturated carbon | -33.6 | -32.6 |
| C#CC(CO)Cc1ccc(C)cc1 + methane (C) = C#CC(C)Cc1ccc(C)cc1 + methanol (CO) | exchange of groups with methane | 7.0 | 4.6 |
| C#CCC(C)CO + chlorine (ClCl) = C#CCC(CO)CCl + hydrogen chloride (Cl) | chlorination of a saturated carbon | -28.5 | -27.5 |
| C#CCC(C)CO + hydrogen ([H][H]) = C=CCC(C)CO | hydrogenation of the C#C bond to C=C | -39.6 | -30.5 |
| C#CCC(CO)CC(C)(C)C + chlorine (ClCl) = C#CC(Cl)C(CO)CC(C)(C)C + hydrogen chloride (Cl) | chlorination of a saturated carbon | -27.1 | -26.6 |
| C#CCC(CO)CC(C)(C)C = C#CCC(C=O)CC(C)(C)C + hydrogen ([H][H]) | loss of hydrogen from the alcohol | 16.8 | 7.7 |
| C#CCC(CO)CC(F)(F)F + chlorine (ClCl) = C#CC(Cl)C(CO)CC(F)(F)F + hydrogen chloride (Cl) | chlorination of a saturated carbon | -26.2 | -25.5 |
| C#CCC(CO)CC(F)(F)F = C#CCC(C=O)CC(F)(F)F + hydrogen ([H][H]) | loss of hydrogen from the alcohol | 18.1 | 9.4 |
| C#CCC(CO)CCC(=O)O + methanol (CO) = C#CCC(CO)CCC(=O)OC + water (O) | esterification with methanol | -4.1 | -2.5 |
| C#CCC(CO)CCC(=O)O + hydrogen ([H][H]) = C=CCC(CO)CCC(=O)O | hydrogenation of the C#C bond to C=C | -39.4 | -30.7 |
| C#CCC(CO)CO = C#CCC(=C)CO + water (O) | loss of water | 9.4 | -2.5 |
| C#CCC(CO)CO + methane (C) = propyne (C#CC) + CC(CO)CO | exchange of groups with methane | 2.6 | 0.9 |